Geometry and vibrations (calculated, isolated molecules, Å, at the energy minimum):

**C#C[C@H]1CO[C@H](S(C)(=O)=O)C1, C7H10O3S**

21
C#C[C@H]1CO[C@H](S(C)(=O)=O)C1
H -0.2120 0.1319 -4.0049
C 1.4461 -0.2936 0.8424
H 2.3518 0.2349 0.5579
O -0.2331 1.5526 -1.5924
C -0.0657 -0.5212 -3.1479
C 0.4625 1.1149 3.9411
S -0.8664 0.2794 -1.7963
H 0.3857 1.5739 0.7638
H -0.5356 -1.4855 -3.3185
C -0.4645 -0.7882 -0.3931
O 0.9290 -0.9556 -0.3208
C 0.3367 0.6421 1.3252
C -0.9226 -0.1259 0.8991
H 0.5098 1.3016 4.9850
O -2.2883 0.2074 -1.9810
C 0.4039 0.9144 2.7542
H 1.6795 -1.0415 1.6016
H -0.9526 -1.7415 -0.5982
H 0.9893 -0.6236 -2.9140
H -1.7902 0.5153 0.7624
H -1.1634 -0.8919 1.6346

Vibrational wavenumbers, cm⁻¹: 49, 78, 82, 139, 181, 185, 221, 232, 291, 322, 376, 481, 489, 509, 518, 561, 654, 658, 690, 754, 787, 892, 918, 948, 973, 979, 1006, 1056, 1072, 1111, 1135, 1174, 1196, 1251, 1280, 1306, 1316, 1339, 1347, 1356, 1374, 1410, 1458, 1467, 1496, 1530, 2179, 3053, 3065, 3074, 3083, 3097, 3133, 3141, 3171, 3184, 3464
Zero-point energy: 432.4 kJ/mol
Entropy at 298.15 K (vibrations below 60 cm^-1 counted as 60): 439.6 J/(mol K)
Rotational constants (GHz): 2.270, 0.606, 0.559

**C#C[C@H]1CO[C@H](S)C1, C6H8OS**

16
C#C[C@H]1CO[C@H](S)C1
H 1.4057 -3.2377 -0.4796
H 0.8892 -1.7909 1.6308
H -1.0038 0.0013 -1.2788
C -0.4818 0.4525 -0.4356
C -0.6475 -0.4499 0.8011
C 0.5660 -1.3590 0.6894
H -0.5582 0.1423 1.7100
C -0.9907 1.8042 -0.2411
H 1.2434 0.0604 -1.7195
H 1.5250 1.3598 -0.5377
S 0.1728 -2.7203 -0.4761
O 1.5946 -0.5238 0.2349
C 1.0432 0.4007 -0.7041
H -1.7615 3.9134 0.0692
C -1.3993 2.9261 -0.0748
H -1.5970 -0.9791 0.8121

Vibrational wavenumbers, cm⁻¹: 39, 120, 154, 215, 244, 298, 384, 488, 503, 601, 651, 652, 669, 773, 834, 871, 944, 951, 994, 1036, 1080, 1099, 1128, 1194, 1246, 1280, 1301, 1316, 1332, 1366, 1398, 1494, 1524, 2176, 2711, 3063, 3075, 3080, 3132, 3134, 3141, 3464
Zero-point energy: 329.9 kJ/mol
Entropy at 298.15 K (vibrations below 60 cm^-1 counted as 60): 376.3 J/(mol K)
Rotational constants (GHz): 4.159, 1.013, 0.938

**C#C[C@H]1CO[C@@H](S)C1, C6H8OS**

16
C#C[C@H]1CO[C@@H](S)C1
C -0.8521 -0.4340 1.3184
C 0.9033 -0.1841 -0.3256
H 1.4433 0.4045 -3.9617
C -0.3325 -1.0450 0.0014
C 1.2910 0.2317 -2.9256
O 0.0341 0.6081 1.6646
H -0.8609 -1.1314 2.1497
H -0.1287 1.7090 -0.0889
S -2.5550 0.1524 1.0359
H -1.0715 -0.9541 -0.7931
C 1.1234 0.0310 -1.7488
H -0.0831 -2.0965 0.1146
C 0.5934 1.0936 0.4555
H -2.7656 0.5719 2.2885
H 1.7907 -0.6414 0.1131
H 1.4703 1.6842 0.7018

Vibrational wavenumbers, cm⁻¹: 39, 149, 157, 250, 286, 298, 402, 492, 508, 530, 652, 655, 687, 735, 864, 879, 934, 951, 1013, 1060, 1090, 1096, 1110, 1208, 1248, 1289, 1305, 1310, 1339, 1353, 1400, 1500, 1520, 2177, 2705, 3032, 3068, 3077, 3122, 3139, 3145, 3464
Zero-point energy: 330.4 kJ/mol
Entropy at 298.15 K (vibrations below 60 cm^-1 counted as 60): 372.8 J/(mol K)
Rotational constants (GHz): 3.459, 1.049, 0.941

**C#C[C@H]1CO[C@H]([N+](=O)[O-])C1, C6H7NO3**

17
C#C[C@H]1CO[C@H]([N+](=O)[O-])C1
C -0.0948 0.5582 -0.5678
C 1.0184 2.7245 -1.6390
H 1.4806 -0.6314 -1.5022
C 0.4598 -0.7534 -1.1452
O -2.1416 -1.6202 0.3180
N -1.4610 -1.3961 1.3020
H -0.4676 0.9706 1.5727
O 0.4808 -1.6949 -0.0576
O -1.8589 -1.3275 2.4534
H -0.1672 -1.1516 -1.9378
H 0.5047 -1.5424 1.9697
H 1.2259 0.6566 1.1501
H 1.4642 3.5889 -2.0648
C 0.1924 0.3932 0.9317
H -1.1731 0.5851 -0.7224
C 0.0321 -1.1066 1.0958
C 0.5053 1.7470 -1.1566

Vibrational wavenumbers, cm⁻¹: 53, 73, 98, 141, 213, 283, 330, 436, 491, 500, 546, 651, 660, 662, 707, 814, 865, 888, 938, 972, 992, 1063, 1089, 1107, 1180, 1206, 1249, 1292, 1314, 1335, 1340, 1372, 1402, 1416, 1494, 1529, 1623, 2182, 3076, 3079, 3088, 3142, 3152, 3154, 3462
Zero-point energy: 338.9 kJ/mol
Entropy at 298.15 K (vibrations below 60 cm^-1 counted as 60): 398.5 J/(mol K)
Rotational constants (GHz): 3.003, 0.854, 0.798